Conformers, calculated (isolated molecules, atoms numbered as in the SMILES, hydrogens last, ±0.1 kcal/mol):

**O=S(=O)(c1ccc2c(c1)NCSC2)[C@H]1CCN[C@H]2CCCC[C@@H]12**

conformer: shape, ΔE (kcal/mol)
- 1: O1-S2-C4-C5 -32°; O1-S2-C14-C15 -176°; S2 on C14 equatorial; C19 on C18 equatorial; C22 on C23 axial; N17 on C18 axial; C14 on C23 equatorial, 0.00
- 2: O1-S2-C4-C5 38°; O1-S2-C14-C15 69°; S2 on C14 equatorial; C19 on C18 equatorial; C22 on C23 axial; N17 on C18 axial; C14 on C23 equatorial, 0.28
- 3: O1-S2-C4-C5 -147°; O1-S2-C14-C15 69°; S2 on C14 equatorial; C19 on C18 equatorial; C22 on C23 axial; N17 on C18 axial; C14 on C23 equatorial, 0.50
- 4: O1-S2-C4-C5 -22°; O1-S2-C14-C15 -66°; S2 on C14 equatorial; C19 on C18 equatorial; C22 on C23 axial; N17 on C18 axial; C14 on C23 equatorial, 0.51

**O=S(=O)(c1ccc2c(c1)NCSC2)[C@H]1CCN[C@@H]2CCCC[C@H]21**

- 1: O1-S2-C4-C5 -167°; O1-S2-C14-C15 -72°; S2 on C14 axial; C19 on C18 equatorial; C22 on C23 equatorial; N17 on C18 equatorial; C14 on C23 equatorial, 0.00
- 2: O1-S2-C4-C5 47°; O1-S2-C14-C15 41°; S2 on C14 axial; C19 on C18 equatorial; C22 on C23 equatorial; N17 on C18 equatorial; C14 on C23 equatorial, 0.28
- 3: O1-S2-C4-C5 16°; O1-S2-C14-C15 -68°; S2 on C14 axial; C19 on C18 equatorial; C22 on C23 equatorial; N17 on C18 equatorial; C14 on C23 equatorial, 0.88
- 4: O1-S2-C4-C5 -131°; O1-S2-C14-C15 43°; S2 on C14 axial; C19 on C18 equatorial; C22 on C23 equatorial; N17 on C18 equatorial; C14 on C23 equatorial, 1.86
- 5: O1-S2-C4-C5 -154°; O1-S2-C14-C15 172°; S2 on C14 axial; C19 on C18 equatorial; C22 on C23 equatorial; N17 on C18 equatorial; C14 on C23 equatorial, 2.10

**O=C(/C=C/Br)Cc1ccc(F)cc1**

- 1: O1-C2-C3-C4 3°; O1-C2-C6-C7 115°; C2-C6-C7-C8 114°, 0.00
- 2: O1-C2-C3-C4 -4°; O1-C2-C6-C7 -112°; C2-C6-C7-C8 -117°, 0.00
- 3: O1-C2-C3-C4 -175°; O1-C2-C6-C7 101°; C2-C6-C7-C8 -50°, 0.22
- 4: O1-C2-C3-C4 -1°; O1-C2-C6-C7 7°; C2-C6-C7-C8 -65°, 0.94
- 5: O1-C2-C3-C4 -3°; O1-C2-C6-C7 4°; C2-C6-C7-C8 -83°, 0.98

**CC(=O)CC(=O)/N=C\N(C)C**

- 1: C1-C2-C4-C5 -113°; C2-C4-C5-O6 -140°; C4-C5-N7-C8 -146°; N7-C8-N9-C10 5°, 0.00
- 2: C1-C2-C4-C5 136°; C2-C4-C5-O6 131°; C4-C5-N7-C8 149°; N7-C8-N9-C10 175°, 0.13
- 3: C1-C2-C4-C5 -92°; C2-C4-C5-O6 51°; C4-C5-N7-C8 145°; N7-C8-N9-C10 -4°, 0.24